## Enthalpies of isomers of C8H11NO3 (calculated, isolated molecules, 298.15 K, ±0.9 kJ/mol)

| isomer | ΔH relative to the lowest isomer listed (kJ/mol) |
| --- | --- |
| C=CC[C@@H]1CC[C@H]([N+](=O)[O-])C1=O | 0 |
| C=CC[C@@H]1CC[C@@H]([N+](=O)[O-])C1=O | 0 |